Bond lengths and angles (computed, gas phase, atoms numbered as in the SMILES, hydrogens last)

**OB(O)OB(O)[C@]1(F)c2onnc2N(/C=C(\Cl)B(O)O)[C@@H]1C(F)F**

bond	length (Å)
O1-B2	1.369
B2-O3	1.354
B2-O4	1.372
O4-B5	1.361
B5-O6	1.349
B5-C7	1.604
C7-F8	1.397
C7-C9	1.484
C9:O10	1.323
O10:N11	1.464
N11:N12	1.262
N12:C13	1.363
C13-N14	1.394
N14-C15	1.395
C15=C16	1.340
C16-Cl17	1.738
C16-B18	1.560
B18-O19	1.360
B18-O20	1.357
N14-C21	1.481
C21-C22	1.514
C22-F23	1.353
C22-F24	1.363
C21-C7	1.576
C13:C9	1.343

angle	value (degrees)
O1-B2-O3	119.9
O1-B2-O4	119.1
O3-B2-O4	121.0
B2-O4-B5	127.5
O4-B5-O6	125.7
O4-B5-C7	118.4
O6-B5-C7	115.9
B5-C7-F8	109.6
B5-C7-C9	113.7
B5-C7-C21	116.2
F8-C7-C9	110.3
F8-C7-C21	107.7
C9-C7-C21	98.7
C7-C9-O10	136.7

**OB(O)OB(O)c1ccncc1**

bond	length (Å)
O1-B2	1.359
B2-O3	1.370
B2-O4	1.366
O4-B5	1.383
B5-O6	1.352
B5-C7	1.563
C7:C8	1.395
C8:C9	1.389
C9:N10	1.336
N10:C11	1.336
C11:C12	1.389
C12:C7	1.396

angle	value (degrees)
O1-B2-O3	118.9
O1-B2-O4	121.2
O3-B2-O4	119.9
B2-O4-B5	128.2
O4-B5-O6	123.2
O4-B5-C7	118.1
O6-B5-C7	118.7
B5-C7-C8	122.1
B5-C7-C12	121.2
C8-C7-C12	116.8
C7-C8-C9	119.6
C8-C9-N10	123.6
C9-N10-C11	116.8
N10-C11-C12	123.7

**OB(O)O[C@H](Oc1cnon1)c1conn1**

bond	length (Å)
O1-B2	1.356
B2-O3	1.358
B2-O4	1.382
O4-C5	1.390
C5-O6	1.427
O6-C7	1.335
C7:C8	1.421
C8:N9	1.298
N9:O10	1.367
O10:N11	1.377
C5-C12	1.485
C12:C13	1.351
C13:O14	1.329
O14:N15	1.434
N15:N16	1.252
N11:C7	1.301
N16:C12	1.376

angle	value (degrees)
O1-B2-O3	121.3
O1-B2-O4	119.5
O3-B2-O4	119.0
B2-O4-C5	120.2
O4-C5-O6	109.1
O4-C5-C12	109.8
O6-C5-C12	106.3
C5-O6-C7	114.9
O6-C7-C8	124.8
O6-C7-N11	125.6
C8-C7-N11	109.6
C7-C8-N9	108.2
C8-N9-O10	106.2
N9-O10-N11	111.2

**OB(O)O[C@H]1CC[C@H](Nc2cccnc2)O[C@@H]1Br**

bond	length (Å)
O1-B2	1.364
B2-O3	1.364
B2-O4	1.364
O4-C5	1.414
C5-C6	1.522
C6-C7	1.524
C7-C8	1.515
C8-N9	1.415
N9-C10	1.400
C10:C11	1.394
C11:C12	1.384
C12:C13	1.390
C13:N14	1.333
N14:C15	1.334
C8-O16	1.443
O16-C17	1.396
C17-Br18	1.935
C17-C5	1.518
C15:C10	1.398

angle	value (degrees)
O1-B2-O3	120.0
O1-B2-O4	120.3
O3-B2-O4	119.6
B2-O4-C5	120.5
O4-C5-C6	110.0
O4-C5-C17	108.2
C6-C5-C17	108.7
C5-C6-C7	111.3
C6-C7-C8	109.8
C7-C8-N9	111.6
C7-C8-O16	109.2
N9-C8-O16	109.1
C8-N9-C10	120.9
N9-C10-C11	119.5

**OB(O)O[C@H]1CC[C@@H](Nc2cccnc2)O[C@H]1Br**

bond	length (Å)
O1-B2	1.374
B2-O3	1.363
B2-O4	1.360
O4-C5	1.409
C5-C6	1.512
C6-C7	1.524
C7-C8	1.519
C8-N9	1.424
N9-C10	1.399
C10:C11	1.394
C11:C12	1.383
C12:C13	1.391
C13:N14	1.332
N14:C15	1.335
C8-O16	1.452
O16-C17	1.376
C17-Br18	2.001
C17-C5	1.528
C15:C10	1.398

angle	value (degrees)
O1-B2-O3	125.6
O1-B2-O4	118.7
O3-B2-O4	115.8
B2-O4-C5	121.4
O4-C5-C6	108.9
O4-C5-C17	112.9
C6-C5-C17	110.9
C5-C6-C7	108.9
C6-C7-C8	111.6
C7-C8-N9	111.1
C7-C8-O16	110.6
N9-C8-O16	114.2
C8-N9-C10	121.0
N9-C10-C11	119.2

**OB(O)O[C@H]1CC[C@@H](Nc2cccnc2)O[C@@H]1Br**

bond	length (Å)
O1-B2	1.373
B2-O3	1.365
B2-O4	1.359
O4-C5	1.425
C5-C6	1.516
C6-C7	1.524
C7-C8	1.514
C8-N9	1.415
N9-C10	1.399
C10:C11	1.394
C11:C12	1.384
C12:C13	1.390
C13:N14	1.333
N14:C15	1.334
C8-O16	1.449
O16-C17	1.368
C17-Br18	2.002
C17-C5	1.526
C15:C10	1.399

angle	value (degrees)
O1-B2-O3	125.5
O1-B2-O4	118.8
O3-B2-O4	115.7
B2-O4-C5	120.8
O4-C5-C6	107.2
O4-C5-C17	107.8
C6-C5-C17	111.0
C5-C6-C7	110.2
C6-C7-C8	110.1
C7-C8-N9	111.3
C7-C8-O16	110.2
N9-C8-O16	108.5
C8-N9-C10	121.3
N9-C10-C11	119.4